Vibrations, calculated (isolated molecules, harmonic):

**C=CN1CCC[C@H]2[C@H]3CCC[C@@H]3[C@H](C(=O)c3cnc[nH]3)CC[C@@H]21, C19H27N3O**

Harmonic vibrations (cm^-1): 32, 39, 58, 61, 85, 99, 109, 132, 145, 163, 174, 189, 198, 204, 230, 235, 277, 299, 329, 381, 390, 413, 425, 430, 473, 495, 513, 549, 568, 604, 610, 627, 648, 689, 691, 720, 755, 774, 784, 807, 813, 819, 841, 857, 863, 876, 880, 900, 910, 930, 934, 942, 966, 979, 981, 996, 1007, 1017, 1037, 1040, 1060, 1072, 1079, 1092, 1098, 1109, 1117, 1135, 1147, 1157, 1161, 1186, 1192, 1213, 1223, 1244, 1250, 1264, 1266, 1269, 1279, 1293, 1294, 1312, 1318, 1320, 1327, 1330, 1331, 1337, 1341, 1354, 1357, 1364, 1376, 1381, 1384, 1390, 1396, 1399, 1413, 1422, 1450, 1454, 1472, 1488, 1489, 1493, 1495, 1498, 1502, 1515, 1517, 1523, 1591, 1673, 1713, 2984, 3003, 3004, 3020, 3024, 3028, 3038, 3039, 3044, 3048, 3057, 3065, 3066, 3078, 3081, 3088, 3089, 3097, 3105, 3107, 3116, 3170, 3190, 3252, 3261, 3265, 3646
Zero-point energy: 12.019 eV
Entropy at 298.15 K (vibrations below 60 cm^-1 counted as 60): 613.4 J/(mol K)
Rotational constants (GHz): 0.465, 0.152, 0.146

**C=CN1CCC[C@H]2[C@H]3CCC[C@@H]3[C@@H](C(=O)c3cnc[nH]3)CC[C@@H]21, C19H27N3O**

Harmonic vibrations (cm^-1): 17, 36, 57, 71, 98, 100, 119, 128, 141, 180, 189, 192, 218, 222, 272, 281, 296, 312, 351, 389, 390, 411, 442, 445, 466, 509, 510, 555, 558, 585, 602, 624, 635, 647, 689, 707, 765, 778, 795, 812, 823, 836, 853, 860, 878, 881, 897, 903, 918, 932, 936, 942, 963, 984, 997, 1001, 1012, 1027, 1037, 1047, 1059, 1071, 1086, 1091, 1103, 1108, 1117, 1137, 1143, 1148, 1160, 1167, 1176, 1206, 1215, 1225, 1238, 1254, 1265, 1267, 1278, 1288, 1304, 1312, 1317, 1326, 1327, 1333, 1342, 1344, 1350, 1354, 1359, 1366, 1370, 1380, 1383, 1387, 1396, 1404, 1412, 1417, 1418, 1453, 1464, 1487, 1489, 1494, 1494, 1499, 1502, 1506, 1517, 1522, 1590, 1670, 1705, 2925, 3012, 3016, 3024, 3029, 3029, 3033, 3040, 3042, 3043, 3045, 3049, 3057, 3078, 3079, 3096, 3098, 3101, 3104, 3106, 3115, 3161, 3180, 3258, 3265, 3268, 3647
Zero-point energy: 12.027 eV
Entropy at 298.15 K (vibrations below 60 cm^-1 counted as 60): 603.9 J/(mol K)
Rotational constants (GHz): 0.505, 0.155, 0.131

**C=CN1CCC[C@H]2C[C@H](CN[C@@H]3C[C@H]3CCO)C[C@@H]21, C16H28N2O**

Harmonic vibrations (cm^-1): 33, 49, 68, 80, 98, 114, 124, 142, 148, 160, 210, 219, 237, 258, 301, 317, 330, 352, 357, 374, 397, 415, 420, 426, 444, 495, 510, 546, 565, 619, 670, 712, 765, 768, 784, 808, 813, 828, 861, 872, 883, 898, 909, 924, 933, 951, 967, 973, 1002, 1011, 1016, 1044, 1051, 1064, 1068, 1089, 1092, 1095, 1111, 1118, 1124, 1136, 1139, 1159, 1166, 1177, 1192, 1202, 1207, 1218, 1244, 1247, 1261, 1267, 1282, 1294, 1306, 1312, 1319, 1329, 1336, 1343, 1352, 1355, 1359, 1366, 1379, 1389, 1399, 1408, 1409, 1417, 1422, 1426, 1438, 1472, 1484, 1486, 1489, 1490, 1492, 1496, 1505, 1507, 1510, 1512, 1671, 2906, 2952, 2961, 3011, 3014, 3028, 3030, 3033, 3047, 3062, 3064, 3064, 3070, 3071, 3077, 3086, 3090, 3095, 3096, 3130, 3138, 3170, 3185, 3188, 3230, 3263, 3539, 3792
Zero-point energy: 11.640 eV
Entropy at 298.15 K (vibrations below 60 cm^-1 counted as 60): 578.4 J/(mol K)
Rotational constants (GHz): 0.410, 0.366, 0.247